# Computed reaction enthalpies from bond strengths (gas phase, 298.15 K, bond dissociation enthalpies in kJ/mol, ±1.8 kJ/mol)

C[SiH3] + ClCl → C[SiH2]Cl + Cl: ΔH -274 kJ/mol
  broken: Si-H in C[SiH3] 388, Cl-Cl in ClCl 242
  formed: Si-Cl in C[SiH2]Cl 473, H-Cl in Cl 431

CC(Cl)=C=O + Cl → ClCl + CC=C=O: ΔH 93 kJ/mol
  broken: Cl-C in CC(Cl)=C=O 325, Cl-H in Cl 431
  formed: Cl-Cl in ClCl 242, C-H in CC=C=O 421

CCOC=O + ClCl → CCCl + O=COCl: ΔH 66 kJ/mol
  broken: C-O in CCOC=O 385, Cl-Cl in ClCl 242
  formed: C-Cl in CCCl 354, O-Cl in O=COCl 207

OC1CCN(Cl)CC1 + S → OC1CCN(S)CC1 + Cl: ΔH -68 kJ/mol
  broken: N-Cl in OC1CCN(Cl)CC1 247, S-H in S 380
  formed: N-S in OC1CCN(S)CC1 264, Cl-H in Cl 431

NCC(Cl)CS + BrBr → SCC(Cl)CBr + NBr: ΔH 45 kJ/mol
  broken: C-N in NCC(Cl)CS 364, Br-Br in BrBr 192
  formed: C-Br in SCC(Cl)CBr 293, N-Br in NBr 218